Computed proton affinities of CS(=O)(=O)CS (gas phase, 298.15 K, from a machine-learned potential, ±1.8 kJ/mol)

ion formed: atom | proton affinity (kJ/mol)
CS(=O)(=[OH+])CS: O | 800
CS(=O)(=O)C[SH2+]: S | 757